## Tautomeric equilibria, computed (isolated molecules, 298.15 K, ±0.016 to 0.04 eV)

tautomer A: tautomer B; ΔH (A to B) (eV); ΔG (A to B) (eV); B at equilibrium (%)
COc1cnnc(S)c1: COc1cn[nH]c(=S)c1; -0.268; -0.249; >99
CC(=O)Nc1nccc(S(C)(=O)=O)n1: C=C(O)Nc1nccc(S(C)(=O)=O)n1; 0.776; 0.787; <1
CC(=O)Nc1nccc(S(C)(=O)=O)n1: C=C(O)N=c1nccc(S(C)(=O)=O)[nH]1; 1.553; 1.565; <1
CC(=O)Nc1nccc(S(C)(=O)=O)n1: CC(=O)N=c1nc(S(C)(=O)=O)cc[nH]1; 0.457; 0.448; <1
CC(=O)Nc1nccc(S(C)(=O)=O)n1: CC(O)=Nc1nccc(S(C)(=O)=O)n1; 0.316; 0.320; <1
CSCC(=O)OCCl: CSC=C(O)OCCl; 1.089; 1.083; <1
CC(=O)CO[SiH2]C(N)=O: C=C(O)CO[SiH2]C(N)=O; 0.483; 0.539; <1
CC(=O)CO[SiH2]C(N)=O: CC(=O)CO[SiH2]C(=N)O; 0.488; 0.494; <1
CC(=O)CO[SiH2]C(N)=O: CC(O)=CO[SiH2]C(=N)O; 0.849; 0.855; <1
CC(=O)CO[SiH2]C(N)=O: CC(O)=CO[SiH2]C(N)=O; 0.352; 0.373; <1
CSCC=COC(C)=O: C=C(O)OC=CCSC; 1.132; 1.145; <1
Nc1n[nH]c(Oc2cnc(CCC=O)cc2O)n1: N=c1[nH]nc(Oc2c[nH]c(CCC=O)cc2=O)[nH]1; 0.700; 0.710; <1
Nc1n[nH]c(Oc2cnc(CCC=O)cc2O)n1: Nc1n[nH]c(Oc2c[nH]c(CCC=O)cc2=O)n1; 0.087; 0.102; 2
Nc1n[nH]c(Oc2cnc(CCC=O)cc2O)n1: Nc1n[nH]c(OC2C=NC(CCC=O)=CC2=O)n1; 1.009; 0.968; <1
Nc1n[nH]c(Oc2cnc(CCC=O)cc2O)n1: N=c1nc(Oc2cnc(CC=CO)cc2O)[nH][nH]1; 1.199; 1.218; <1
CC(C)(C)CC(O)(C#N)CC(=O)O: CC(C)(C)CC(O)(C#N)C=C(O)O; 1.103; 1.088; <1
CC(=O)N(C(=O)CCO)C1(F)SCOC1(Cl)C=CC(F)F: C=C(O)N(C(O)=CCO)C1(F)SCOC1(Cl)C=CC(F)F; 1.718; 1.685; <1
CC(=O)N(C(=O)CCO)C1(F)SCOC1(Cl)C=CC(F)F: C=C(O)N(C(=O)CCO)C1(F)SCOC1(Cl)C=CC(F)F; 0.600; 0.623; <1
CC(=O)N(C(=O)CCO)C1(F)SCOC1(Cl)C=CC(F)F: CC(=O)N(C(O)=CCO)C1(F)SCOC1(Cl)C=CC(F)F; 0.424; 0.397; <1
NC(=O)C1CCCCC1N: N=C(O)C1CCCCC1N; 0.463; 0.476; <1
NC(=O)C1CCCCC1N: NC(O)=C1CCCCC1N; 0.947; 0.944; <1
[N-]=[N+]=CC(=O)CCc1ccccc1: [N-]=[N+]=CC(O)=CCc1ccccc1; 0.730; 0.716; <1
O=C(OCCO)C(O)CO: O=CC(O)C(O)OCCO; 0.664; 0.653; <1
O=C(OCCO)C(O)CO: O=C(CO)C(O)OCCO; 0.612; 0.600; <1
O=C(OCCO)C(O)CO: OC=C(O)C(O)OCCO; 1.003; 1.018; <1
O=C(OCCO)C(O)CO: OCCOC(O)=C(O)CO; 1.142; 1.105; <1
CCCC(=O)OCC1CC1: CCC=C(O)OCC1CC1; 1.119; 1.095; <1